Bonds broken and formed (computed, isolated molecules, 298.15 K, bond dissociation enthalpies in kJ/mol, from a machine-learned potential, ±2 kJ/mol)

NS(=O)(=O)c1ncc[nH]1 + chloromethane, CCl -> CS(=O)(=O)c1ncc[nH]1 + NCl
Broken: S-N in NS(=O)(=O)c1ncc[nH]1 332.4, C-Cl in chloromethane, CCl 349.7
Formed: S-C in CS(=O)(=O)c1ncc[nH]1 304.5, N-Cl in NCl 256.4
ΔH = 682.1 - 560.9 = 121.2 kJ/mol